## Calculated bond dissociation enthalpies (isolated molecules, 298.15 K, some bonds left out, from a machine-learned potential, ±1.9 kJ/mol)

### CSC(=O)C(=O)C(=O)O

bond: radicals formed | bond dissociation enthalpy (kJ/mol)
- C-O: CSC(=O)C(=O)[C]=O + [OH] | 408.9
- C-H: [CH2]SC(=O)C(=O)C(=O)O + [H] | 399.9
- C-S: [CH3] + O=C(O)C(=O)C(=O)[S] | 330.2
- C-C: CSC(=O)[C]=O + O=[C]O | 317.2
- C-C: CS[C]=O + O=[C]C(=O)O | 287.2
- C-S: C[S] + O=[C]C(=O)C(=O)O | 272.0

### CSC(=O)C(=O)C(C)=O

- C-H: [CH2]C(=O)C(=O)C(=O)SC + [H] | 399.7
- C-H: [CH2]SC(=O)C(=O)C(C)=O + [H] | 399.5
- C-S: [CH3] + CC(=O)C(=O)C(=O)[S] | 329.1
- C-C: CSC(=O)C(=O)[C]=O + [CH3] | 321.3
- C-C: CSC(=O)[C]=O + C[C]=O | 294.8
- C-C: CS[C]=O + CC(=O)[C]=O | 279.6
- C-S: C[S] + CC(=O)C(=O)[C]=O | 271.7

### CSC(=O)C(=O)CF

- C-F: [CH2]C(=O)C(=O)SC + [F] | 420.8
- C-H: [CH2]SC(=O)C(=O)CF + [H] | 399.0
- C-H: CSC(=O)C(=O)[CH]F + [H] | 373.4
- C-C: CSC(=O)[C]=O + [CH2]F | 348.5
- C-S: [CH3] + O=C([S])C(=O)CF | 328.1
- C-S: C[S] + O=[C]C(=O)CF | 308.9
- C-C: CS[C]=O + O=[C]CF | 298.7

### CSC(=O)C(=O)SC

- C-H: [CH2]SC(=O)C(=O)SC + [H] | 399.4
- C-S: [CH3] + CSC(=O)C(=O)[S] | 326.7
- C-S: C[S] + CSC(=O)[C]=O | 321.0
- C-C: CS[C]=O + CS[C]=O | 294.6

### CSC(=O)C=O

- C-H: [CH2]SC(=O)C=O + [H] | 398.2
- C-H: CSC(=O)[C]=O + [H] | 366.2
- C-S: [CH3] + O=CC(=O)[S] | 316.2
- C-S: C[S] + O=[C]C=O | 297.1
- C-C: CS[C]=O + [CH]=O | 283.3

### N#CC(=O)C(=O)Br

- C-C: [C]#N + O=[C]C(=O)Br | 416.0
- C-Br: N#CC(=O)[C]=O + [Br] | 256.8

### N#CC(=O)C(=O)C(=O)O

- C-O: N#CC(=O)C(=O)[C]=O + [OH] | 398.5
- C-C: [C]#N + O=[C]C(=O)C(=O)O | 374.0
- C-C: N#CC(=O)[C]=O + O=[C]O | 292.0
- C-C: N#C[C]=O + O=[C]C(=O)O | 281.9

### N#CC(=O)C=O

- C-C: [C]#N + O=[C]C=O | 419.7
- C-H: N#CC(=O)[C]=O + [H] | 361.5
- C-C: N#C[C]=O + [CH]=O | 298.5